Calculated geometry (isolated molecules, Å, at the energy minimum)

40
C12H18N4O5S
O 3.16 1.80 -5.81
H 0.13 -2.54 2.42
H 1.55 -1.48 2.60
O -0.25 0.86 4.66
H 0.99 -0.62 -5.39
H 2.59 1.00 -1.32
S -1.11 1.37 3.65
H -0.52 -0.27 -4.53
H 0.26 -1.43 3.81
C 0.89 -0.10 -2.10
C 0.47 -1.55 2.75
H -0.82 2.97 2.12
H 1.91 0.79 1.01
H -0.87 -1.30 -2.46
H 0.99 1.85 -4.44
C 0.15 -0.36 0.62
C -2.40 -1.04 2.97
H 0.41 -1.75 -4.17
H -1.94 0.53 1.62
C -1.42 0.03 2.45
C 1.29 0.36 0.24
H -3.90 -1.42 4.25
C -0.24 -0.82 -1.73
H -3.29 0.22 4.32
C 0.49 -0.70 -4.43
O -1.69 -1.73 -0.15
O -2.37 1.98 3.97
N -3.24 -0.72 3.96
H 0.60 2.11 2.43
C 1.67 0.48 -1.08
O -2.38 -2.14 2.43
H -1.80 -1.92 0.80
H 2.12 1.88 -3.09
N -0.26 2.48 2.81
H 3.60 0.24 -4.60
N 1.29 -0.00 -3.44
C 1.77 1.28 -3.92
C -0.59 -0.98 -0.39
C 2.94 1.09 -4.86
N -0.17 -0.47 2.00

Structure: CN(CC=O)c1ccc(N(C)[C@@H](C(N)=O)S(N)(=O)=O)c(O)c1

36
C15H14N6O
H -3.10 -0.65 1.97
C -0.71 -1.32 0.72
O -1.26 1.84 0.94
C 2.06 2.74 -1.47
H -2.67 1.31 -1.87
N -1.99 -1.25 0.26
C -3.11 -1.41 1.17
H -3.12 -2.40 1.62
H 3.59 -1.72 2.94
H 1.09 2.68 0.47
C 0.83 -1.84 2.50
H 1.06 -2.19 3.50
H -1.26 -2.09 2.69
C 2.60 -0.60 -0.48
N 3.86 -0.59 -0.11
H -3.35 1.10 -0.24
C -0.13 1.93 -1.13
C -0.45 -1.79 2.05
N 4.20 -1.00 1.14
H 2.40 -0.27 -1.49
H -3.16 -1.06 -1.44
C 1.88 -1.43 1.63
N -0.25 1.68 -2.44
C 1.52 -1.01 0.35
N 0.25 -0.95 -0.11
H -1.43 -0.79 -1.68
C 0.81 1.97 -3.19
C 3.25 -1.40 1.96
H -4.03 -1.30 0.61
H 2.99 3.16 -1.12
N 1.96 2.49 -2.78
C 1.02 2.48 -0.59
H 0.72 1.76 -4.25
C -1.30 1.59 -0.25
C -2.49 0.91 -0.88
C -2.26 -0.60 -1.01

Structure: CN(CCC(=O)c1ccncn1)c1ccc2cnncc2n1

43
C17H19ClN4O2
H -2.53 1.65 1.06
C -1.42 0.11 -2.34
C 0.52 -1.54 0.53
H -2.34 -1.98 -0.81
O 1.36 -0.48 0.64
C -0.52 -0.61 2.77
H 3.99 2.14 -2.81
H 0.24 3.39 -1.40
C -2.88 -1.17 -0.32
C 2.13 -0.44 -1.71
H 0.85 -2.83 3.65
H 1.67 -1.38 -1.96
N 3.27 1.96 -0.92
C -0.81 0.85 -3.34
H -3.30 -1.57 0.60
H 2.11 -2.21 2.56
C -1.40 0.61 -1.02
C 1.12 -2.03 2.96
N -1.98 -0.08 0.02
H 3.00 -0.02 -3.62
N -0.82 1.78 -0.72
N 2.57 1.24 -0.04
Cl -1.15 -3.19 1.81
O 0.30 -2.16 -0.47
H -1.89 -0.83 -2.57
H -1.18 1.37 2.99
H 0.77 -0.54 4.61
H -1.31 -1.02 3.41
C 2.86 0.31 -2.60
C -0.20 2.06 -3.02
H -0.82 0.48 -4.35
H -0.15 1.16 1.60
H 1.51 0.12 3.14
C -0.96 0.70 2.16
C 0.83 -0.63 3.53
C -2.20 0.63 1.27
C -0.23 2.46 -1.70
C -0.01 -1.83 1.92
H -3.00 0.12 1.80
H -3.70 -0.83 -0.97
H 0.29 2.66 -3.77
C 3.41 1.51 -2.16
C 2.02 0.10 -0.42

Structure: CN(CC[C@@H]1CC[C@]1(Cl)C(=O)Oc1cccnn1)c1ccccn1

48
C14H26N2O5S
H -2.24 4.99 0.88
H -0.93 0.22 -1.25
H 1.87 -2.82 -3.41
H 2.92 -5.06 -2.27
H -1.25 1.90 2.28
C 1.33 -4.04 -1.21
C 1.36 -4.65 -3.68
O 1.94 -3.44 -4.15
N 1.77 -2.66 -1.44
H 2.08 0.12 -0.85
H 0.23 -4.04 -1.24
H -2.64 6.11 3.33
O -1.71 2.90 -0.65
H 3.78 -3.14 -1.68
H 0.93 2.22 0.07
O -0.94 5.04 3.17
H -3.65 2.67 1.21
H 1.47 -6.01 -2.02
H -4.03 4.43 4.28
H 3.48 -1.47 -1.25
C 0.79 -1.77 0.68
H -2.45 3.85 4.86
C 1.18 -0.27 -1.34
C -2.90 3.14 1.85
O -3.20 2.88 3.20
H -3.88 5.02 1.55
C 0.09 1.53 0.12
H 1.42 -0.36 -2.40
H 0.48 -2.78 0.99
H 3.35 -2.73 -0.01
C 0.03 0.73 -1.17
C -3.04 4.08 3.98
O 0.38 0.75 1.30
H 0.05 1.47 -1.98
H 0.26 -4.57 -3.68
C 3.16 -2.49 -1.06
C -2.36 5.09 3.07
S -0.42 -0.69 1.46
H -0.65 4.25 2.71
C 0.85 -1.67 -0.84
H 1.63 -4.39 -0.22
C -1.17 2.37 0.30
C 1.83 -5.01 -2.28
C -2.87 4.66 1.70
N -1.59 2.54 1.58
H 1.75 -1.57 1.15
H 1.64 -5.43 -4.38
H -0.14 -1.92 -1.23

Structure: CN(CCCO)[C@@H]1CC[C@@H](C(=O)N[C@@H]2C[C@H](O)CO2)OSC1

48
C14H26N2O5S
S -0.90 0.78 0.64
C -2.84 -4.27 -1.76
H 0.48 3.69 3.37
C -0.92 -1.04 -1.47
H -0.74 -3.92 -2.12
C -1.58 -3.43 -1.61
H -1.32 -3.37 -0.55
H -1.80 -1.00 -3.91
H -2.44 -0.96 0.05
H 0.95 5.34 3.84
O -0.06 1.43 -0.64
O -4.49 -2.49 -1.54
N 1.72 2.82 0.78
H -3.71 -3.55 0.07
C -1.64 -2.02 -3.57
H 0.81 3.15 0.52
H 2.53 -0.72 -0.83
H -3.12 -4.38 -2.80
H -1.15 -0.11 -1.98
H 2.66 1.96 2.93
H 0.78 -2.37 -1.39
C 2.55 3.68 1.61
C 1.48 -0.50 -0.65
H 3.34 4.11 1.01
H 4.16 2.89 2.86
C 2.25 1.74 0.16
C -4.01 -3.70 -0.98
H 1.56 1.31 -1.80
H 1.29 -0.78 0.39
H -2.61 -5.28 -1.38
H 3.23 4.59 4.29
H -0.90 -1.62 0.63
C 2.53 3.80 4.02
O 1.72 4.74 2.06
H -3.69 -1.99 -1.76
H -2.40 -2.65 -4.02
N -1.76 -2.06 -2.12
C 1.31 1.00 -0.78
O 2.25 2.96 5.12
H -0.66 -2.36 -3.92
C 0.59 -1.31 -1.59
C 1.29 4.42 3.38
O 3.41 1.39 0.30
H 2.09 3.52 5.89
C -1.36 -0.87 -0.01
C 3.08 2.97 2.86
H -4.84 -4.40 -0.98
H 0.90 -1.13 -2.62

Structure: CN(CCCO)[C@@H]1CC[C@H](C(=O)N[C@@H]2C[C@H](O)CO2)OSC1